## Proton affinities (calculated, gas phase, 298.15 K, ±2 kJ/mol)

### CS(=O)(=O)c1cnc(CO)nc1

{"ion_formed": "CS(=O)(=O)c1cnc(CO)[nH+]c1", "atom": "N", "proton_affinity_kj_per_mol": 892}
{"ion_formed": "CS(=O)(=[OH+])c1cnc(CO)nc1", "atom": "O", "proton_affinity_kj_per_mol": 779}

### CS(=O)(=O)c1cnc(Cc2ccccc2)nc1

{"ion_formed": "CS(=O)(=O)c1cnc(Cc2ccccc2)[nH+]c1", "atom": "N", "proton_affinity_kj_per_mol": 906}
{"ion_formed": "CS(=O)(=[OH+])c1cnc(Cc2ccccc2)nc1", "atom": "O", "proton_affinity_kj_per_mol": 799}

### CS(=O)(=O)c1cnc(F)nc1

{"ion_formed": "CS(=O)(=O)c1cnc(F)[nH+]c1", "atom": "N", "proton_affinity_kj_per_mol": 820}
{"ion_formed": "CS(=O)(=[OH+])c1cnc(F)nc1", "atom": "O", "proton_affinity_kj_per_mol": 763}